# Reaction enthalpies from bond strengths, computed (isolated molecules, 298.15 K, bond dissociation enthalpies in kJ/mol, from a machine-learned potential, ±2 kJ/mol)

COCC(Br)CCC(=O)O + [H][H] (hydrogen) → O=C(O)CCCBr + COC (dimethyl ether)
Broken: C-C in COCC(Br)CCC(=O)O 359.6, H-H in [H][H] (hydrogen) 435.4
Formed: C-H in O=C(O)CCCBr 415.1, C-H in COC (dimethyl ether) 402.0
ΔH = 795.0 - 817.1 = -22.1 kJ/mol

COCCC(Br)c1ccc([N+](=O)[O-])cc1 + BrBr (bromine) → O=[N+]([O-])c1ccc(Br)cc1 + COCCC(Br)Br
Broken: C-C in COCCC(Br)c1ccc([N+](=O)[O-])cc1 430.8, Br-Br in BrBr (bromine) 192.5
Formed: C-Br in O=[N+]([O-])c1ccc(Br)cc1 342.1, C-Br in COCCC(Br)Br 279.3
ΔH = 623.3 - 621.4 = 1.9 kJ/mol

COCCC(Cl)Br + O (water) → OOCCC(Cl)Br + C (methane)
Broken: O-C in COCCC(Cl)Br 354.8, O-H in O (water) 496.4
Formed: O-O in OOCCC(Cl)Br 187.2, C-H in C (methane) 438.0
ΔH = 851.2 - 625.2 = 226.0 kJ/mol

COCCCBr + OO (hydrogen peroxide) → COCCO + OCBr
Broken: C-C in COCCCBr 382.4, O-O in OO (hydrogen peroxide) 209.5
Formed: C-O in COCCO 402.3, C-O in OCBr 397.4
ΔH = 591.9 - 799.7 = -207.8 kJ/mol